Electron affinities of radicals, computed (isolated molecules, 298.15 K, from a machine-learned potential, ±0.02 eV)

| radical | anion | electron affinity (eV) |
| --- | --- | --- |
| C1CCc2nc(SC3C[N]CC4CCNC43)nnc2C1 | C1CCc2nc(SC3C[N-]CC4CCNC43)nnc2C1 | 1.146 |
| C1CCc2nc(SC3CNCC4CC[N]C43)nnc2C1 | C1CCc2nc(SC3CNCC4CC[N-]C43)nnc2C1 | 1.175 |
| CP(C)C=CO[CH]C(N)=O | CP(C)C=CO[CH-]C(N)=O | 1.601 |
| [CH2]C(=O)Nc1ccnc(N)n1 | [CH2-]C(=O)Nc1ccnc(N)n1 | 2.236 |
| [CH2]C(=O)OCN=CCC#N | [CH2-]C(=O)OCN=CCC#N | 2.334 |
| CC(=O)Nc1ccnc([NH])n1 | CC(=O)Nc1ccnc([NH-])n1 | 2.651 |
| CC(=O)OCN=C[CH]C#N | CC(=O)OCN=C[CH-]C#N | 2.673 |
| CC(=O)[N]c1ccnc(N)n1 | CC(=O)[N-]c1ccnc(N)n1 | 3.159 |
| CP(C)C=COCC([NH])=O | CP(C)C=COCC([NH-])=O | 3.225 |
| CC1=CC(c2ccc(C#N)cc2)=N[N]1 | Cc1cc(-c2ccc(C#N)cc2)n[n-]1 | 3.287 |